## Reaction enthalpies from bond strengths, computed (isolated molecules, 298.15 K, bond dissociation enthalpies in kcal/mol, ±0.5 kcal/mol)

C=CC(=C)C(N)=O + Br -> C=C(Br)C(N)=O + C=C: ΔH 9.7 kcal/mol
  broken: C-C in C=CC(=C)C(N)=O 112.3, Br-H in Br 87.2
  formed: C-Br in C=C(Br)C(N)=O 79.3, C-H in C=C 110.5

C=CC(=C)C1CC1 + OO -> C=CO + C=C(O)C1CC1: ΔH -55.1 kcal/mol
  broken: C-C in C=CC(=C)C1CC1 111.8, O-O in OO 50.1
  formed: C-O in C=CO 109.7, C-O in C=C(O)C1CC1 107.3

C=CC(=C)C=C + OO -> C=CC(=C)O + C=CO: ΔH -58.2 kcal/mol
  broken: C-C in C=CC(=C)C=C 103.0, O-O in OO 50.1
  formed: C-O in C=CC(=C)O 101.6, C-O in C=CO 109.7

C=CC(=C)C=O + F -> O=CF + C=CC=C: ΔH 0.3 kcal/mol
  broken: C-C in C=CC(=C)C=O 85.9, F-H in F 136.3
  formed: C-F in O=CF 120.5, C-H in C=CC=C 101.4